Calculated geometry and vibrations (gas phase, Å, at the energy minimum)

O=C(F)CC(=O)CO, C4H5FO3

Vibrational wavenumbers, cm⁻¹: 45, 50, 90, 175, 266, 344, 370, 410, 494, 544, 642, 704, 822, 876, 947, 1030, 1119, 1138, 1164, 1254, 1270, 1323, 1364, 1450, 1461, 1494, 1784, 1896, 3005, 3050, 3067, 3132, 3739
Zero-point energy: 57.9 kcal/mol
Entropy at 298.15 K (vibrations below 60 cm^-1 counted as 60): 382.4 J/(mol K)
Rotational constants (GHz): 4.523, 1.101, 1.008

13
C4H5FO3
O -1.418 -1.257 0.090
C 1.682 -0.486 -0.823
H 0.249 0.872 -1.554
C 0.263 -0.152 -1.177
O -1.542 0.457 2.105
H 0.383 0.814 1.465
C -0.640 0.744 1.081
H -0.059 -0.812 -1.980
H -0.880 1.705 0.610
F 2.458 -0.436 -1.920
O 2.135 -0.759 0.233
C -0.665 -0.314 0.008
H -1.966 -0.376 1.864

O=C(F)CC(=O)c1ccc(Cl)cc1, C9H6ClFO2

Vibrational wavenumbers, cm⁻¹: 24, 44, 66, 88, 126, 172, 261, 300, 316, 395, 414, 442, 480, 513, 565, 608, 637, 656, 720, 759, 805, 844, 852, 885, 959, 980, 1001, 1032, 1056, 1121, 1127, 1147, 1201, 1236, 1300, 1314, 1323, 1334, 1432, 1470, 1530, 1616, 1641, 1748, 1888, 3089, 3155, 3202, 3207, 3220, 3221
Zero-point energy: 82.2 kcal/mol
Entropy at 298.15 K (vibrations below 60 cm^-1 counted as 60): 453.3 J/(mol K)
Rotational constants (GHz): 1.449, 0.352, 0.305

19
C9H6ClFO2
H 3.402 -0.401 -0.165
O 2.003 -0.948 2.534
H -2.423 -1.545 1.104
C 1.480 0.301 -0.691
C -0.579 -0.750 0.328
C -0.805 1.091 -1.215
C 0.008 0.199 -0.510
H 2.135 -1.633 0.051
C 2.296 -0.245 1.629
H -2.818 1.725 -1.627
H 0.025 -1.448 0.890
Cl -4.465 0.008 -0.092
C 2.383 -0.582 0.170
H -0.337 1.820 -1.860
C -1.961 -0.813 0.460
F 2.614 1.046 1.836
C -2.748 0.082 -0.251
O 1.973 1.053 -1.502
C -2.182 1.039 -1.089